A distorted molecule, computed positions (Å) and forces (eV/Å, ±0.009). Atoms in the order of the SMILES, hydrogens last

**N#CCC(=O)N=[N+]=[N-]**

Energy above the relaxed shape: 2.255 eV

{"atoms": ["N", "C", "C", "C", "O", "N", "N", "N", "H", "H"],
 "positions": [[1.183, 0.362, -2.641], [1.038, 0.268, -1.59], [1.093, 0.341, 0.003], [-0.202, 0.207, 0.665], [-0.391, 0.81, 1.592], [-1.044, -0.844, 0.026], [-2.094, -0.844, 0.545], [-3.189, -1.035, 0.984], [1.792, 1.263, 0.365], [1.757, -0.635, 0.206]],
 "forces": [[1.67, 0.978, -14.16], [-1.444, -0.255, 17.06], [4.641, -1.17, -3.359], [2.088, -3.797, -5.956], [-2.853, 3.671, 6.62], [5.036, 1.63, -1.288], [-10.557, -2.178, 4.089], [5.17, 1.27, -1.966], [-2.21, -2.148, -0.994], [-1.539, 1.997, -0.045]]}